## Computed isomers of C9H12N2O2S (isolated molecules, 298.15 K, machine-learned potential, ±3 kJ/mol)

isomer: enthalpy above the lowest of these (kJ/mol)
- NS(=O)(=O)[C@H]1CCc2ccncc2C1: 0
- NS(=O)(=O)[C@H]1CCCc2ccncc21: 5
- O=C(N[C@H]1CCCCS1)c1ccno1: 114
- CC(=O)[C@H]1Sc2cn(C)cc2[C@@H]1NO: 226